Reaction enthalpies from bond strengths, calculated (isolated molecules, 298.15 K, bond dissociation enthalpies in kJ/mol, from a machine-learned potential, ±2 kJ/mol)

O=C1CCCCC1Br + bromine (BrBr) → hydrogen bromide (Br) + O=C1CCC(Br)CC1Br; broken H-C in O=C1CCCCC1Br 418, Br-Br in bromine (BrBr) 192; formed H-Br in hydrogen bromide (Br) 365, C-Br in O=C1CCC(Br)CC1Br 297; ΔH 610 - 662 = -52 kJ/mol